Calculated positions (nm), a relaxed molecule. Atoms in the order of the SMILES, hydrogens last

| atom | x (nm) | y (nm) | z (nm) |
| --- | --- | --- | --- |
| N1 | 0.2822 | 0.0126 | 0.0479 |
| C2 | 0.1876 | -0.0422 | 0.0103 |
| C3 | 0.0696 | -0.1142 | -0.0339 |
| O4 | 0.0055 | -0.0653 | -0.1502 |
| C5 | -0.0648 | -0.0540 | -0.0238 |
| Si6 | -0.0967 | 0.1210 | 0.0369 |
| H7 | 0.0792 | -0.2219 | -0.0285 |
| H8 | -0.1447 | -0.1269 | -0.0143 |
| H9 | -0.1325 | 0.1145 | 0.1798 |
| H10 | -0.2100 | 0.1748 | -0.0403 |
| H11 | 0.0244 | 0.2015 | 0.0159 |

SMILES: N#C[C@@H]1O[C@@H]1[SiH3]